Conformers, computed (isolated molecules, atoms numbered as in the SMILES, hydrogens last, from a machine-learned potential, ±0.4 kJ/mol)

Cc1ncc(C[C@H]2CCC[C@H](NO)CC2)c(C(F)F)n1:

conformer: shape | energy above the lowest (kJ/mol)
1: C4-C5-C6-C7 -104°; C5-C6-C7-C8 63°; C10-C11-N12-O13 70°; C11-N12-O13-H36 -124°; C5-C16-C17-F18 40° | 0.0
2: C4-C5-C6-C7 -64°; C5-C6-C7-C8 169°; C10-C11-N12-O13 -53°; C11-N12-O13-H36 -128°; C5-C16-C17-F18 -59° | 1.1
3: C4-C5-C6-C7 63°; C5-C6-C7-C8 62°; C10-C11-N12-O13 -175°; C11-N12-O13-H36 -126°; C5-C16-C17-F18 -58° | 2.5
4: C4-C5-C6-C7 -90°; C5-C6-C7-C8 70°; C10-C11-N12-O13 67°; C11-N12-O13-H36 -124°; C5-C16-C17-F18 63° | 2.7
5: C4-C5-C6-C7 -62°; C5-C6-C7-C8 171°; C10-C11-N12-O13 50°; C11-N12-O13-H36 125°; C5-C16-C17-F18 58° | 3.5

Cc1ncc(CC[C@H](C(=O)O)[C@H]2CSCCc3c[nH]nc3C2)nn1:

1: C4-C5-C6-C7 -84°; C5-C6-C7-C8 -56°; C6-C7-C8-C9 -67°; C7-C8-C9-O10 -89°; C8-C9-O11-H34 -4°; hydrogen bond O11-H···N23 1.90 Å | 0.0
2: C4-C5-C6-C7 -86°; C5-C6-C7-C8 -57°; C6-C7-C8-C9 -66°; C7-C8-C9-O10 -89°; C8-C9-O11-H34 -4°; hydrogen bond O11-H···N23 1.90 Å | 9.8
3: C4-C5-C6-C7 98°; C5-C6-C7-C8 -65°; C6-C7-C8-C9 -66°; C7-C8-C9-O10 -67°; C8-C9-O11-H34 -180° | 13.7
4: C4-C5-C6-C7 110°; C5-C6-C7-C8 -63°; C6-C7-C8-C9 -55°; C7-C8-C9-O10 108°; C8-C9-O11-H34 179° | 18.1
5: C4-C5-C6-C7 83°; C5-C6-C7-C8 177°; C6-C7-C8-C9 73°; C7-C8-C9-O10 91°; C8-C9-O11-H34 178° | 24.5

Cc1ncc(CC[C@H](C(=O)O)[C@@H]2CSCCc3c[nH]nc3C2)nn1:

1: C4-C5-C6-C7 -78°; C5-C6-C7-C8 177°; C6-C7-C8-C9 -66°; C7-C8-C9-O10 -40°; C8-C9-O11-H34 175° | 0.0
2: C4-C5-C6-C7 -78°; C5-C6-C7-C8 178°; C6-C7-C8-C9 -68°; C7-C8-C9-O10 -23°; C8-C9-O11-H34 178° | 0.2
3: C4-C5-C6-C7 -176°; C5-C6-C7-C8 -176°; C6-C7-C8-C9 -56°; C7-C8-C9-O10 -56°; C8-C9-O11-H34 179° | 2.2
4: C4-C5-C6-C7 -115°; C5-C6-C7-C8 78°; C6-C7-C8-C9 -60°; C7-C8-C9-O10 -61°; C8-C9-O11-H34 180° | 2.7
5: C4-C5-C6-C7 4°; C5-C6-C7-C8 180°; C6-C7-C8-C9 -58°; C7-C8-C9-O10 -56°; C8-C9-O11-H34 180° | 5.7

Cc1ncc(CCCO)[nH]1:

1: C4-C5-C6-C7 -126°; C5-C6-C7-C8 -96°; C6-C7-C8-O9 64°; C7-C8-O9-H21 -177°; hydrogen bond N10-H···O9 1.99 Å | 0.0
2: C4-C5-C6-C7 -114°; C5-C6-C7-C8 60°; C6-C7-C8-O9 -74°; C7-C8-O9-H21 69° | 3.4
3: C4-C5-C6-C7 -115°; C5-C6-C7-C8 51°; C6-C7-C8-O9 55°; C7-C8-O9-H21 -84° | 5.9
4: C4-C5-C6-C7 107°; C5-C6-C7-C8 -61°; C6-C7-C8-O9 -62°; C7-C8-O9-H21 170° | 6.2
5: C4-C5-C6-C7 -106°; C5-C6-C7-C8 -174°; C6-C7-C8-O9 65°; C7-C8-O9-H21 -178° | 7.7

Cc1ncc(CCO)nc1/C=N/O:

1: C4-C5-C6-C7 -135°; C5-C6-C7-O8 -71°; C6-C7-O8-H22 50°; N9-C10-C11-N12 177°; C11-N12-O13-H24 179°; hydrogen bond O8-H···N9 2.06 Å | 0.0
2: C4-C5-C6-C7 -149°; C5-C6-C7-O8 -70°; C6-C7-O8-H22 60°; N9-C10-C11-N12 -1°; C11-N12-O13-H24 180°; hydrogen bond O8-H···N9 2.06 Å | 6.3
3: C4-C5-C6-C7 -106°; C5-C6-C7-O8 65°; C6-C7-O8-H22 -70°; N9-C10-C11-N12 180°; C11-N12-O13-H24 180° | 6.3
4: C4-C5-C6-C7 -103°; C5-C6-C7-O8 66°; C6-C7-O8-H22 -172°; N9-C10-C11-N12 177°; C11-N12-O13-H24 180° | 7.1

Cc1ncc(CF)cc1CP(C)C:

1: C4-C5-C6-F7 -120°; C8-C9-C10-P11 -98°; C9-C10-P11-C12 172° | 0.0
2: C4-C5-C6-F7 -111°; C8-C9-C10-P11 -83°; C9-C10-P11-C12 -47° | 2.9
3: C4-C5-C6-F7 -99°; C8-C9-C10-P11 -67°; C9-C10-P11-C12 -72° | 4.4
4: C4-C5-C6-F7 -108°; C8-C9-C10-P11 -66°; C9-C10-P11-C12 -70° | 4.6
5: C4-C5-C6-F7 -20°; C8-C9-C10-P11 -98°; C9-C10-P11-C12 73° | 4.8